# Bonds broken and formed, computed (isolated molecules, 298.15 K, bond dissociation enthalpies in kJ/mol, ±2 kJ/mol)

NCCc1ccncc1 + hydrogen, [H][H] -> CCc1ccncc1 + ammonia, N; broken C-N in NCCc1ccncc1 363.2, H-H in hydrogen, [H][H] 435.4; formed C-H in CCc1ccncc1 426.5, N-H in ammonia, N 448.6; ΔH 798.6 - 875.1 = -76.5 kJ/mol

C=CCC(O)=CC(C)=O + hydrogen, [H][H] -> acetaldehyde, CC=O + C=CCC(=C)O; broken C-C in C=CCC(O)=CC(C)=O 457.4, H-H in hydrogen, [H][H] 435.4; formed C-H in acetaldehyde, CC=O 372.9, C-H in C=CCC(=C)O 474.9; ΔH 892.8 - 847.8 = 45.0 kJ/mol